Calculated isomers (isolated molecules, 298.15 K)

C9H18NOP (±0.2 kcal/mol)

{"isomer": "C=CCC/N=C(\\CP(C)C)OC", "delta_h_relative_to_the_lowest_isomer_listed_kcal_per_mol": 0.0}
{"isomer": "C=CCC/N=C(/CP(C)C)OC", "delta_h_relative_to_the_lowest_isomer_listed_kcal_per_mol": 3.9}

C9H19NOSi (±0.5 kcal/mol)

{"isomer": "CC(C)C[C@@](O)(C#N)[Si](C)(C)C", "delta_h_relative_to_the_lowest_isomer_listed_kcal_per_mol": 0.0}
{"isomer": "CN(C)/C=C/C(=O)C[Si](C)(C)C", "delta_h_relative_to_the_lowest_isomer_listed_kcal_per_mol": 4.8}
{"isomer": "CN(C)/C=C/[C@@H](C=O)[Si](C)(C)C", "delta_h_relative_to_the_lowest_isomer_listed_kcal_per_mol": 17.5}
{"isomer": "CN(C)CC(=O)/C=C/[Si](C)(C)C", "delta_h_relative_to_the_lowest_isomer_listed_kcal_per_mol": 18.8}
{"isomer": "C=C[C@@H](N)OC/C=C/[Si](C)(C)C", "delta_h_relative_to_the_lowest_isomer_listed_kcal_per_mol": 28.3}
{"isomer": "C[Si](C)(C)C/C(=N\\O)C1CCC1", "delta_h_relative_to_the_lowest_isomer_listed_kcal_per_mol": 39.7}

C6H7NO3S (±0.2 kcal/mol)

{"isomer": "C=C/C=C(/C(=O)SC)[N+](=O)[O-]", "delta_h_relative_to_the_lowest_isomer_listed_kcal_per_mol": 0.0}
{"isomer": "C=C/C=C(\\C(=O)SC)[N+](=O)[O-]", "delta_h_relative_to_the_lowest_isomer_listed_kcal_per_mol": 0.5}

C8H7F4NO (±0.6 kcal/mol)

{"isomer": "F[C@@H](Cc1ccncc1)OC(F)(F)F", "delta_h_relative_to_the_lowest_isomer_listed_kcal_per_mol": 0.0}
{"isomer": "CCc1cnc(OC(F)(F)F)c(F)c1", "delta_h_relative_to_the_lowest_isomer_listed_kcal_per_mol": 4.9}
{"isomer": "Cc1ccc(F)cc1NOC(F)(F)F", "delta_h_relative_to_the_lowest_isomer_listed_kcal_per_mol": 33.3}

C4H5NO2 (±0.17 kcal/mol)

{"isomer": "N#C[C@@H]1O[C@H]1CO", "delta_h_relative_to_the_lowest_isomer_listed_kcal_per_mol": 0.0}
{"isomer": "N#C[C@@H]1O[C@@H]1CO", "delta_h_relative_to_the_lowest_isomer_listed_kcal_per_mol": 1.3}

C8H13FOS (±0.5 kcal/mol)

{"isomer": "C[S@@](=O)[C@H]1C=CCC[C@@H]1CF", "delta_h_relative_to_the_lowest_isomer_listed_kcal_per_mol": 0.0}
{"isomer": "C=C[C@@H](F)C[C@H](C=C)[S@](C)=O", "delta_h_relative_to_the_lowest_isomer_listed_kcal_per_mol": 18.7}